Conformers of C=C(C)C[C@H](O)[C@@H](O)Cc1ccccc1 (computed, gas phase, atoms numbered as in the SMILES, hydrogens last, machine-learned potential, ±0.004 eV):

conformer	shape	energy above the lowest (eV)
1	C1-C2-C4-C5 -115°; C2-C4-C5-O6 -173°; C4-C5-O6-H24 -75°; C4-C5-C7-O8 67°; C5-C7-O8-H26 171°; hydrogen bond O6-H···O8 2.21 Å	0.000
2	C1-C2-C4-C5 128°; C2-C4-C5-O6 -54°; C4-C5-O6-H24 -168°; C4-C5-C7-O8 175°; C5-C7-O8-H26 -178°; hydrogen bond O6-H···O8 2.15 Å	0.031
3	C1-C2-C4-C5 -130°; C2-C4-C5-O6 -165°; C4-C5-O6-H24 -166°; C4-C5-C7-O8 169°; C5-C7-O8-H26 179°; hydrogen bond O6-H···O8 2.08 Å	0.040
4	C1-C2-C4-C5 12°; C2-C4-C5-O6 -166°; C4-C5-O6-H24 -77°; C4-C5-C7-O8 69°; C5-C7-O8-H26 171°; hydrogen bond O6-H···O8 2.16 Å	0.042
5	C1-C2-C4-C5 -114°; C2-C4-C5-O6 -76°; C4-C5-O6-H24 -161°; C4-C5-C7-O8 168°; C5-C7-O8-H26 78°; hydrogen bond O6-H···O8 2.09 Å	0.054